Reaction enthalpies from bond strengths, calculated (isolated molecules, 298.15 K, bond dissociation enthalpies in kcal/mol, ±0.5 kcal/mol)

CN(c1ccc(NC(=O)C2CCCCC2)nn1)C(C)(C)C + N -> NC(=O)C1CCCCC1 + CN(c1ccc(N)nn1)C(C)(C)C: ΔH 2.4 kcal/mol
  broken: C-N in CN(c1ccc(NC(=O)C2CCCCC2)nn1)C(C)(C)C 84.3, N-H in N 107.2
  formed: C-N in NC(=O)C1CCCCC1 98.2, N-H in CN(c1ccc(N)nn1)C(C)(C)C 90.9

COCc1ccc(C(F)(F)F)cc1 + [H][H] -> CO + Cc1ccc(C(F)(F)F)cc1: ΔH -17.7 kcal/mol
  broken: O-C in COCc1ccc(C(F)(F)F)cc1 72.7, H-H in [H][H] 104.1
  formed: O-H in CO 104.7, C-H in Cc1ccc(C(F)(F)F)cc1 89.8

CN(C)c1nn[nH]n1 + S -> CS + CNc1nn[nH]n1: ΔH -0.2 kcal/mol
  broken: C-N in CN(C)c1nn[nH]n1 77.4, S-H in S 90.9
  formed: C-S in CS 74.4, N-H in CNc1nn[nH]n1 94.1

CCC1CSCS1 + ClCl -> ClCC1CSCS1 + CCl: ΔH -22.2 kcal/mol
  broken: C-C in CCC1CSCS1 88.6, Cl-Cl in ClCl 57.8
  formed: C-Cl in ClCC1CSCS1 85.0, C-Cl in CCl 83.6

C#Cc1ccc(F)s1 + OO -> C#CO + Oc1ccc(F)s1: ΔH -38.0 kcal/mol
  broken: C-C in C#Cc1ccc(F)s1 144.4, O-O in OO 50.1
  formed: C-O in C#CO 122.4, C-O in Oc1ccc(F)s1 110.1